Ladder of single atoms of C, C17, calculated

Start (Å):
C (0.00, -0.02, 0.12); C (-0.03, 1.30, 0.05); C (-0.09, 2.78, -0.03); C (0.02, 4.10, 0.08); C (0.16, 5.42, -0.01); C (0.06, 6.70, 0.08); C (-0.07, 8.13, -0.01); C (2.81, 0.01, -0.04); C (2.83, 1.35, -0.01); C (2.93, 2.67, -0.06); C (2.93, 4.14, 0.03); C (2.91, 5.46, 0.02); C (2.90, 6.73, -0.02); C (2.80, 8.22, -0.05); C (1.41, 1.48, -0.01); C (1.41, 4.29, 0.03); C (1.46, 6.88, 0.04)

Relaxed: C17
Energy released: 467 kcal/mol, ±2%


Star of single atoms of F and Li, Li10F10

Start (Å):
Li -0.49 4.39 -0.04
F -1.08 2.81 -0.04
Li -1.59 1.07 -0.05
F -2.18 -0.53 -0.09
Li -2.69 -2.22 0.04
F -3.25 -3.84 -0.08
Li -1.59 -3.47 0.01
F -0.24 -2.39 0.04
Li 1.22 -1.38 -0.04
F 2.63 -0.39 0.06
Li 4.15 0.59 -0.01
F 5.41 1.57 0.15
Li 2.51 1.88 0.01
F 0.90 1.93 -0.03
Li -2.57 1.87 0.06
F -4.28 1.83 0.04
Li -4.12 0.69 -0.05
F 1.57 -3.55 0.13
Li 2.96 -4.39 0.05
F 2.69 -2.35 0.06

Relaxed: Li10F10
Energy released: 25.9 eV, ±2%

Relaxed positions (Å):
Li (0.14, 3.83, -0.88); F (-1.08, 2.83, -0.22); Li (0.53, 1.70, 0.28); F (-0.66, 0.33, 0.62); Li (-1.78, -1.12, 0.74); F (-2.96, -2.55, 0.29); Li (-1.50, -3.62, 0.33); F (-0.38, -2.27, 0.99); Li (0.84, -0.88, 0.71); F (1.97, 0.60, 0.54); Li (3.10, -0.60, -0.47); F (3.97, 0.67, -1.26); Li (2.95, 1.82, -0.51); F (1.60, 3.03, -0.57); Li (-2.04, 1.40, 0.16); F (-3.29, 0.14, 0.22); Li (-4.09, -1.34, -0.08); F (-0.28, -4.54, -0.43); Li (0.88, -3.33, -0.03); F (2.03, -1.99, -0.18)